Enthalpies of isomers of C3H7ClOS, calculated (gas phase, 298.15 K, machine-learned potential, ±0.3 kcal/mol):

isomer,ΔH relative to the lowest isomer listed (kcal/mol)
OC[C@H](S)CCl,0.0
CSCOCCl,9.1
COC[C@H](S)Cl,13.0
SCOCCCl,10.2